Calculated bond lengths and angles of CS[C@]1(C(F)F)C[C@H](CCc2ccccc2)[C@H](S(C)(=O)=O)C1 (gas phase, atoms numbered as in the SMILES, hydrogens last)

bond	length (Å)
C1-S2	1.803
S2-C3	1.819
C3-C4	1.520
C4-F5	1.366
C4-F6	1.358
C3-C7	1.538
C7-C8	1.531
C8-C9	1.523
C9-C10	1.530
C10-C11	1.503
C11:C12	1.396
C12:C13	1.391
C13:C14	1.391
C14:C15	1.390
C15:C16	1.391
C8-C17	1.543
C17-S18	1.799
S18-C19	1.766
S18=O20	1.436
S18=O21	1.437
C17-C22	1.539
C22-C3	1.553
C16:C11	1.394

angle	value (degrees)
C1-S2-C3	103.7
S2-C3-C4	108.7
S2-C3-C7	114.7
S2-C3-C22	106.9
C4-C3-C7	111.6
C4-C3-C22	108.9
C7-C3-C22	105.9
C3-C4-F5	110.3
C3-C4-F6	111.2
F5-C4-F6	106.0
C3-C7-C8	105.6
C7-C8-C9	114.0
C7-C8-C17	104.0
C9-C8-C17	119.1